**Conformers of CCc1nc2ccc(C(F)(F)F)cc2[nH]1, calculated (isolated molecules, atoms numbered as in the SMILES, hydrogens last, ±0.1 kcal/mol)**

conformer	shape	energy above the lowest (kcal/mol)
1	C1-C2-C3-N4 -18°; C7-C8-C9-F10 -66°	0.00
2	C1-C2-C3-N4 -88°; C7-C8-C9-F10 -156°	0.28
3	C1-C2-C3-N4 -90°; C7-C8-C9-F10 154°	0.29